## Electron affinities of radicals, computed (isolated molecules, 298.15 K, machine-learned potential, ±0.5 kcal/mol)

| radical | anion | electron affinity (kcal/mol) |
| --- | --- | --- |
| [C]#CCCC(O)(O)Br | [C-]#CCCC(O)(O)Br | 87.3 |